Isomers (computed, gas phase, 298.15 K, ±0.4 kcal/mol):

C15H25BrO4:

isomer,enthalpy above the lowest of these (kcal/mol)
CC(C)[C@@]1(Br)C[C@@H](CO[C@H]2CCC[C@@H]2O)CO[C@@H]1C=O,0.9
CC(C)[C@@]1(Br)C[C@@H](CO[C@H]2CCC[C@@H]2O)CO[C@H]1C=O,4.5
CC(C)[C@@]1(Br)C[C@@H](CO[C@H]2CCC[C@H]2O)CO[C@@H]1C=O,0.0
CC(C)[C@@]1(Br)C[C@@H](CO[C@@H]2CCC[C@H]2O)CO[C@@H]1C=O,0.9

C9H6FNO:

isomer,enthalpy above the lowest of these (kcal/mol)
N#CCC(=O)c1cccc(F)c1,22.7
Fc1coc(-c2ccccc2)n1,23.2
N#Cc1ccc(CC(=O)F)cc1,8.0
Oc1ccc2ccc(F)cc2n1,0.0